## Reaction enthalpies from bond strengths (calculated, gas phase, 298.15 K, bond dissociation enthalpies in kcal/mol, machine-learned potential, ±0.5 kcal/mol)

OCSCBr + N → NCSCO + Br
Broken: C-Br in OCSCBr 63.5, N-H in N 107.2
Formed: C-N in NCSCO 81.9, Br-H in Br 87.2
ΔH = 170.7 - 169.1 = 1.6 kcal/mol

COC1CC=CCC1 + ClCl → COC1CC=CC(Cl)C1 + Cl
Broken: C-H in COC1CC=CCC1 84.0, Cl-Cl in ClCl 57.8
Formed: C-Cl in COC1CC=CC(Cl)C1 69.9, H-Cl in Cl 103.0
ΔH = 141.8 - 172.9 = -31.1 kcal/mol

CCC1CC(Cc2ccccc2)CO1 + N → NCC1CC(Cc2ccccc2)CO1 + C
Broken: C-C in CCC1CC(Cc2ccccc2)CO1 90.7, N-H in N 107.2
Formed: C-N in NCC1CC(Cc2ccccc2)CO1 87.8, C-H in C 104.7
ΔH = 197.9 - 192.5 = 5.4 kcal/mol

O=CCC(=O)CC(F)(F)F + OO → O + O=CCC(=O)C(O)C(F)(F)F
Broken: H-C in O=CCC(=O)CC(F)(F)F 99.6, O-O in OO 50.1
Formed: H-O in O 118.6, C-O in O=CCC(=O)C(O)C(F)(F)F 93.5
ΔH = 149.7 - 212.1 = -62.4 kcal/mol